# Bond strengths, calculated (gas phase, 298.15 K, some bonds left out, ±0.5 kcal/mol)

## CSN1CCOC(C)C1

bond: radicals formed; bond dissociation enthalpy (kcal/mol)
C-H: [CH2]C1CN(SC)CCO1 + [H] (hydrogen atom); 102.8
C-H: CSN1C[CH]OC(C)C1 + [H] (hydrogen atom); 97.4
C-H: CSN1CCO[C](C)C1 + [H] (hydrogen atom); 96.3
C-H: [CH2]SN1CCOC(C)C1 + [H] (hydrogen atom); 94.2
C-H: CSN1[CH]C(C)OCC1 + [H] (hydrogen atom); 93.9
C-H: CSN1[CH]COC(C)C1 + [H] (hydrogen atom); 93.8
C-C: CSN1C[CH]OCC1 + [CH3] (methyl radical); 90.2
N-S: C[S] + CC1C[N]CCO1; 61.8
C-S: [CH3] (methyl radical) + CC1CN([S])CCO1; 58.3

## CC(=O)ON=CN(C)C

C-H: CC(=O)ON=[C]N(C)C + [H] (hydrogen atom); 104.5
C-H: [CH2]C(=O)ON=CN(C)C + [H] (hydrogen atom); 98.4
C-N: [CH]=NOC(C)=O + C[N]C; 95.1
C-H: [CH2]N(C)C=NOC(C)=O + [H] (hydrogen atom); 92.1
C-C: [CH3] (methyl radical) + CN(C)C=NO[C]=O; 91.0
C-O: C[C]=O (acetyl radical) + CN(C)C=N[O]; 77.8
C-N: C[N]C=NOC(C)=O + [CH3] (methyl radical); 74.1
N-O: CC([O])=O + CN(C)C=[N]; 52.8

## CC(C)(CCc1ccccc1)c1ccccc1

C-H: CC(C)(CCc1ccccc1)c1cc[c]cc1 + [H] (hydrogen atom); 113.0
C-H: CC(C)(CCc1cc[c]cc1)c1ccccc1 + [H] (hydrogen atom); 112.8
C-H: CC(C)(CCc1[c]cccc1)c1ccccc1 + [H] (hydrogen atom); 112.4
C-H: CC(C)(CCc1c[c]ccc1)c1ccccc1 + [H] (hydrogen atom); 112.4
C-H: CC(C)(CCc1ccccc1)c1c[c]ccc1 + [H] (hydrogen atom); 112.3
C-H: CC(C)(CCc1ccccc1)c1[c]cccc1 + [H] (hydrogen atom); 111.3
C-C: [CH2]CC(C)(C)c1ccccc1 + [c]1ccccc1 (phenyl radical); 102.8
C-H: [CH2]C(C)(CCc1ccccc1)c1ccccc1 + [H] (hydrogen atom); 102.3
C-H: CC(C)([CH]Cc1ccccc1)c1ccccc1 + [H] (hydrogen atom); 99.3
C-C: C[C](C)CCc1ccccc1 + [c]1ccccc1 (phenyl radical); 98.2
C-H: CC(C)(C[CH]c1ccccc1)c1ccccc1 + [H] (hydrogen atom); 87.5
C-C: [CH2]C(C)(C)c1ccccc1 + [CH2]c1ccccc1 (benzyl radical); 78.1
C-C: C[C](C)c1ccccc1 + [CH2]Cc1ccccc1; 76.2
C-C: [CH3] (methyl radical) + C[C](CCc1ccccc1)c1ccccc1; 75.0

## CC(=O)NCC(=O)OC(C)=O

N-H: CC(=O)[N]CC(=O)OC(C)=O + [H] (hydrogen atom); 108.9
C-H: [CH2]C(=O)NCC(=O)OC(C)=O + [H] (hydrogen atom); 98.6
C-H: [CH2]C(=O)OC(=O)CNC(C)=O + [H] (hydrogen atom); 97.8
C-N: C[C]=O (acetyl radical) + CC(=O)OC(=O)C[NH]; 97.1
C-C: CC(=O)NCC(=O)O[C]=O + [CH3] (methyl radical); 92.0
C-O: CC(=O)NCC([O])=O + C[C]=O (acetyl radical); 91.4
C-N: CC([NH])=O + [CH2]C(=O)OC(C)=O; 90.9
C-O: CC(=O)NC[C]=O + CC([O])=O; 90.5
C-C: [CH3] (methyl radical) + CC(=O)OC(=O)CN[C]=O; 90.1
C-C: [CH2]NC(C)=O + CC(=O)O[C]=O; 83.1
C-H: CC(=O)N[CH]C(=O)OC(C)=O + [H] (hydrogen atom); 82.7

## NN(N)C(=O)O

C-O: NN(N)[C]=O + [OH] (hydroxyl radical); 110.2
N-H: [NH]N(N)C(=O)O + [H] (hydrogen atom); 83.3
C-N: N[N]N + O=[C]O; 72.3
N-N: [NH2] (amino radical) + N[N]C(=O)O; 50.3

## OCCC(O)CBr

O-H: [O]C(CBr)CCO + [H] (hydrogen atom); 108.1
O-H: [O]CCC(O)CBr + [H] (hydrogen atom); 106.7
C-H: OC[CH]C(O)CBr + [H] (hydrogen atom); 100.7
C-H: OCCC(O)[CH]Br + [H] (hydrogen atom); 100.6
C-O: [OH] (hydroxyl radical) + [CH2]CC(O)CBr; 96.0
C-H: O[CH]CC(O)CBr + [H] (hydrogen atom); 95.6
C-O: OCC[CH]CBr + [OH] (hydroxyl radical); 94.1
C-C: [CH2]O + [CH2]C(O)CBr; 89.0
C-H: OCC[C](O)CBr + [H] (hydrogen atom); 87.6
C-C: O[CH]CCO + [CH2]Br; 86.8
C-C: [CH2]CO + O[CH]CBr; 85.6
C-Br: [CH2]C(O)CCO + [Br] (bromine atom); 73.2

## COc1ccc(C=Cc2ccccc2)cc1

C-C: COc1cc[c]cc1 + [CH]=Cc1ccccc1; 118.2
C-C: [CH]=Cc1ccc(OC)cc1 + [c]1ccccc1 (phenyl radical); 116.9
C-H: COc1ccc(C=Cc2cc[c]cc2)cc1 + [H] (hydrogen atom); 113.0
C-H: COc1c[c]c(C=Cc2ccccc2)cc1 + [H] (hydrogen atom); 112.6
C-H: COc1[c]cc(C=Cc2ccccc2)cc1 + [H] (hydrogen atom); 112.6
C-H: COc1ccc(C=Cc2c[c]ccc2)cc1 + [H] (hydrogen atom); 112.4
C-H: COc1ccc(C=Cc2[c]cccc2)cc1 + [H] (hydrogen atom); 111.8
C-H: COc1ccc(C=[C]c2ccccc2)cc1 + [H] (hydrogen atom); 103.8
C-H: COc1ccc([C]=Cc2ccccc2)cc1 + [H] (hydrogen atom); 103.7
C-O: C[O] (methoxy radical) + [c]1ccc(C=Cc2ccccc2)cc1; 102.2
C-H: [CH2]Oc1ccc(C=Cc2ccccc2)cc1 + [H] (hydrogen atom); 97.6
C-O: [CH3] (methyl radical) + [O]c1ccc(C=Cc2ccccc2)cc1; 60.0

## C1=C(C2CO2)C1Cc1ccccc1

C-H: [c]1ccccc1CC1C=C1C1CO1 + [H] (hydrogen atom); 113.0
C-H: [c]1ccc(CC2C=C2C2CO2)cc1 + [H] (hydrogen atom); 112.7
C-H: [c]1cccc(CC2C=C2C2CO2)c1 + [H] (hydrogen atom); 112.3
C-H: [C]1=C(C2CO2)C1Cc1ccccc1 + [H] (hydrogen atom); 108.0
C-C: [C]1=CC1Cc1ccccc1 + [CH]1CO1; 106.9
C-H: [CH]1OC1C1=CC1Cc1ccccc1 + [H] (hydrogen atom); 103.8
C-C: [CH2]C1C=C1C1CO1 + [c]1ccccc1 (phenyl radical); 99.4
C-H: C1=C(C2CO2)[C]1Cc1ccccc1 + [H] (hydrogen atom); 99.1
C-H: C1=C([C]2CO2)C1Cc1ccccc1 + [H] (hydrogen atom); 93.0
C-H: [CH](c1ccccc1)C1C=C1C1CO1 + [H] (hydrogen atom); 85.9
C-C: [CH]1C=C1C1CO1 + [CH2]c1ccccc1 (benzyl radical); 79.2